Reaction thermochemistry (calculated, gas phase, 298.15 K, machine-learned potential, ±0.03 eV)

reaction: type; ΔH (eV); ΔG (eV)
CN=C(CO)CC#N + methane, C -> acetonitrile, CC#N + CN=C(C)CO: exchange of groups with methane; -0.106; -0.168
CN=C(CO)CC#N + water, O -> CN=C(CO)CC(N)=O: addition of water to the C≡N bond; -0.885; -0.360
CN=C(CO)CC#N + hydrogen, [H][H] -> CNC(CO)CC#N: hydrogenation of the C=N bond; -1.012; -0.605
CN=C(CO)CC#N + methane, C -> CCC#N + CN=CCO: exchange of groups with methane; 0.089; 0.023
CN=C(CO)CC(=O)O + chlorine, ClCl -> CN=C(CC(=O)O)C(O)Cl + hydrogen chloride, Cl: chlorination of a saturated carbon; -1.444; -1.419
CN=C(CO)CC(=O)O + methanol, CO -> CN=C(CO)CC(=O)OC + water, O: esterification with methanol; -0.235; -0.180
CN=C(CO)CC(=O)O -> CN=C(C=O)CC(=O)O + hydrogen, [H][H]: loss of hydrogen from the alcohol; 0.809; 0.427
CN=C(CO)CC(=O)O + hydrogen, [H][H] -> CNC(CO)CC(=O)O: hydrogenation of the C=N bond; -0.965; -0.546
CN=C(CO)CC(C)(C)C + methane, C -> isobutane, CC(C)C + CCC(CO)=NC: exchange of groups with methane; 0.175; 0.047
CN=C(CO)CC(C)(C)C + methane, C -> ethanol, CCO + CN=CCC(C)(C)C: exchange of groups with methane; 0.293; 0.139
CN=C(CO)CC(C)(C)C + chlorine, ClCl -> CN=C(CO)C(Cl)C(C)(C)C + hydrogen chloride, Cl: chlorination of a saturated carbon; -1.158; -1.127
CN=C(CO)CC(C)(C)C + chlorine, ClCl -> CN=C(CC(C)(C)C)C(O)Cl + hydrogen chloride, Cl: chlorination of a saturated carbon; -1.476; -1.450
CN=C(CO)CS(C)(=O)=O + methane, C -> CN=C(C)CO + dimethyl sulfone, CS(C)(=O)=O: exchange of groups with methane; 0.094; -0.036
CN=C(CO)CS(C)(=O)=O -> CN=C(C=O)CS(C)(=O)=O + hydrogen, [H][H]: loss of hydrogen from the alcohol; 0.860; 0.476
CN=C(CO)CS(C)(=O)=O + methane, C -> CCS(C)(=O)=O + CN=CCO: exchange of groups with methane; 0.229; 0.109
CN=C(CO)CS(C)(=O)=O + chlorine, ClCl -> CN=C(CO)C(Cl)S(C)(=O)=O + hydrogen chloride, Cl: chlorination of a saturated carbon; -0.911; -0.898